Computed electron affinities of radicals (gas phase, 298.15 K, machine-learned potential, ±0.6 kcal/mol)

radical: anion | electron affinity (kcal/mol)
N[C](Oc1ccccc1)C(=O)NCC1CCC1: N[C-](Oc1ccccc1)C(=O)NCC1CCC1 | 27.1
O=C(O)C1C[N]C(B(O)OC(F)F)O1: O=C(O)C1C[N-]C(B(O)OC(F)F)O1 | 43.1
O=C(O)[C]1CNC(B(O)OC(F)F)O1: O=C(O)[C-]1CNC(B(O)OC(F)F)O1 | 48.9
CN(C=CC([O])=O)CC1CO1: CN(C=CC(=O)[O-])CC1CO1 | 72.8
NC(Oc1ccccc1)C(=O)[N]CC1CCC1: NC(Oc1ccccc1)C(=O)[N-]CC1CCC1 | 74.0
[O]B(OC(F)F)C1NCC(C(=O)O)O1: O=C(O)C1CNC(B([O-])OC(F)F)O1 | 87.7